Proton affinities, computed (isolated molecules, 298.15 K, ±0.6 kcal/mol)

**COC(=O)c1cc(Cl)cc(OC)c1**

| ion formed | atom | proton affinity (kcal/mol) |
| --- | --- | --- |
| COC(=[OH+])c1cc(Cl)cc(OC)c1 | O | 201.0 |
| COC(=O)c1cc(Cl)cc([OH+]C)c1 | O | 182.3 |
| COc1cc(Cl)cc(C(=O)[OH+]C)c1 | O | 179.0 |

**C#CCC(O)C(=O)CC1CO1**

| ion formed | atom | proton affinity (kcal/mol) |
| --- | --- | --- |
| C#CCC(O)C(=O)CC1C[OH+]1 | O | 205.5 |
| C#CCC(O)C(=[OH+])CC1CO1 | O | 204.3 |
| C#CCC([OH2+])C(=O)CC1CO1 | O | 198.7 |

**CC(C)(C)N1CC(C(N)=O)CC1=O**

| ion formed | atom | proton affinity (kcal/mol) |
| --- | --- | --- |
| CC(C)(C)N1CC(C(N)=O)CC1=[OH+] | O | 222.5 |
| CC(C)(C)N1CC(C(N)=[OH+])CC1=O | O | 213.9 |